Relaxed molecules: calculated positions (Å); atoms in the order of the SMILES, hydrogens last

C/C=C\C(F)F

Positions:
C1 1.636 0.103 -0.149
C2 0.439 -0.536 -0.776
C3 -0.839 -0.422 -0.409
C4 -1.339 0.384 0.733
F5 -2.011 -0.420 1.607
F6 -2.241 1.306 0.290
H7 1.394 0.747 0.691
H8 2.330 -0.662 0.200
H9 2.169 0.700 -0.890
H10 0.646 -1.166 -1.633
H11 -1.613 -0.944 -0.957
H12 -0.573 0.912 1.293

Double bond: C2=C3

CSCC(O)(O)[N+](=O)[O-]

Positions:
C1 -0.091 -1.011 2.275
S2 1.287 -0.120 1.526
C3 0.436 0.905 0.316
C4 -0.002 0.106 -0.900
O5 -1.158 -0.568 -0.613
O6 0.992 -0.684 -1.433
N7 -0.311 1.064 -2.084
O8 0.323 2.097 -2.172
O9 -1.159 0.673 -2.869
H10 -0.805 -0.306 2.692
H11 0.336 -1.606 3.078
H12 -0.582 -1.657 1.555
H13 1.156 1.654 -0.004
H14 -0.423 1.398 0.763
H15 -1.494 -0.921 -1.448
H16 1.498 -1.026 -0.680

Double bond: N7=O8

C=CC/C=C\N(C)CB(O)O

Positions:
C1 -1.266 2.524 2.401
C2 -1.186 1.210 2.603
C3 -1.410 0.172 1.540
C4 -0.274 -0.803 1.435
C5 0.577 -0.892 0.408
N6 0.565 -0.036 -0.724
C7 1.086 1.296 -0.423
C8 1.250 -0.646 -1.867
B9 0.393 -1.818 -2.492
O10 0.979 -2.690 -3.356
O11 -0.931 -1.932 -2.205
H12 -1.506 2.927 1.426
H13 -1.101 3.230 3.203
H14 -0.944 0.840 3.594
H15 -2.317 -0.387 1.790
H16 -1.578 0.658 0.579
H17 -0.136 -1.497 2.255
H18 1.339 -1.668 0.412
H19 0.929 1.943 -1.286
H20 0.566 1.717 0.433
H21 2.161 1.270 -0.197
H22 2.271 -0.965 -1.612
H23 1.359 0.119 -2.641
H24 0.349 -3.327 -3.700
H25 -1.176 -1.244 -1.577

Double bonds: C1=C2, C4=C5

CC(=O)Oc1ccc(C2CC2)[nH]1

Positions:
C1 -4.057 -1.285 -1.330
C2 -2.836 -0.754 -0.646
O3 -2.835 0.052 0.250
O4 -1.727 -1.305 -1.182
C5 -0.464 -0.954 -0.764
C6 0.703 -1.381 -1.334
C7 1.749 -0.787 -0.570
C8 1.178 -0.029 0.423
C9 1.770 0.798 1.488
C10 1.853 2.297 1.310
C11 3.096 1.457 1.244
N12 -0.189 -0.145 0.297
H13 -4.037 -2.372 -1.342
H14 -4.068 -0.943 -2.362
H15 -4.939 -0.925 -0.813
H16 0.787 -2.038 -2.180
H17 2.806 -0.911 -0.727
H18 1.593 0.460 2.501
H19 1.703 2.916 2.181
H20 1.478 2.699 0.381
H21 3.789 1.506 2.070
H22 3.545 1.311 0.275
H23 -0.896 0.332 0.827

Double bond: C2=O3
Aromatic bonds: C5:C6, C5:N12, C6:C7, C7:C8, C8:N12